**Calculated enthalpies of homolysis (gas phase, 298.15 K, machine-learned potential, ±0.5 kcal/mol)**

N#CCc1ccc(Cl)cc1:

bond	radicals formed	enthalpy of homolysis (kcal/mol)
C-H	N#C[CH]c1ccc(Cl)cc1 + hydrogen atom, [H]	81.4
C-C	[CH2]C#N + Clc1cc[c]cc1	94.8
C-Cl	N#CCc1cc[c]cc1 + chlorine atom, [Cl]	96.2
C-C	[C]#N + [CH2]c1ccc(Cl)cc1	106.3
C-H	N#CCc1[c]cc(Cl)cc1 + hydrogen atom, [H]	113.3
C-H	N#CCc1c[c]c(Cl)cc1 + hydrogen atom, [H]	114.8

COC(=O)CC(=O)C=CCO:

bond	radicals formed	enthalpy of homolysis (kcal/mol)
C-H	COC(=O)CC(=O)C=C[CH]O + hydrogen atom, [H]	67.6
C-O	[CH2]C=CC(=O)CC(=O)OC + hydroxyl radical, [OH]	76.5
C-C	[CH2]C(=O)OC + O=[C]C=CCO	78.1
C-C	CO[C]=O + [CH2]C(=O)C=CCO	86.2
C-O	methyl radical, [CH3] + [O]C(=O)CC(=O)C=CCO	88.7
C-H	COC(=O)[CH]C(=O)C=CCO + hydrogen atom, [H]	92.6
C-C	COC(=O)C[C]=O + [CH]=CCO	97.4
C-C	[CH]=CC(=O)CC(=O)OC + [CH2]O	98.0
C-O	methoxy radical, C[O] + O=[C]CC(=O)C=CCO	100.1
C-H	[CH2]OC(=O)CC(=O)C=CCO + hydrogen atom, [H]	100.4
O-H	COC(=O)CC(=O)C=CC[O] + hydrogen atom, [H]	106.1
C-H	COC(=O)CC(=O)C=[C]CO + hydrogen atom, [H]	107.0
C-H	COC(=O)CC(=O)[C]=CCO + hydrogen atom, [H]	109.9

N#Cc1oc(C(N)=O)cc1[N+](=O)[O-]:

bond	radicals formed	enthalpy of homolysis (kcal/mol)
C-N	N#Cc1[c]cc(C(N)=O)o1 + O=[N+][O-]	72.4
C-N	N#Cc1oc([C]=O)cc1[N+](=O)[O-] + amino radical, [NH2]	103.1
C-C	N#Cc1o[c]cc1[N+](=O)[O-] + N[C]=O	109.4
N-H	N#Cc1oc(C([NH])=O)cc1[N+](=O)[O-] + hydrogen atom, [H]	114.7
C-H	N#Cc1oc(C(N)=O)[c]c1[N+](=O)[O-] + hydrogen atom, [H]	124.7
C-C	[C]#N + NC(=O)c1cc([N+](=O)[O-])[c]o1	135.3

CCC1CC(=O)NC1=O:

bond	radicals formed	enthalpy of homolysis (kcal/mol)
C-C	ethyl radical, [CH2]C + O=C1[CH]CC(=O)N1	84.0
C-C	methyl radical, [CH3] + [CH2]C1CC(=O)NC1=O	90.5
C-H	CC[C]1CC(=O)NC1=O + hydrogen atom, [H]	90.9
C-H	CCC1[CH]C(=O)NC1=O + hydrogen atom, [H]	95.0
C-H	C[CH]C1CC(=O)NC1=O + hydrogen atom, [H]	99.5
C-H	[CH2]CC1CC(=O)NC1=O + hydrogen atom, [H]	101.6
N-H	CCC1CC(=O)[N]C1=O + hydrogen atom, [H]	122.5

CC(C)(C)N1CCN(Cc2ccccc2)CC1:

bond	radicals formed	enthalpy of homolysis (kcal/mol)
C-N	CC(C)(C)N1CC[N]CC1 + benzyl radical, [CH2]c1ccccc1	70.0
C-N	tert-butyl radical, C[C](C)C + c1ccc(CN2CC[N]CC2)cc1	76.5
C-C	methyl radical, [CH3] + C[C](C)N1CCN(Cc2ccccc2)CC1	81.0
C-H	CC(C)(C)N1CCN([CH]c2ccccc2)CC1 + hydrogen atom, [H]	84.6
C-H	CC(C)(C)N1[CH]CN(Cc2ccccc2)CC1 + hydrogen atom, [H]	92.1
C-H	CC(C)(C)N1C[CH]N(Cc2ccccc2)CC1 + hydrogen atom, [H]	93.8
C-C	[CH2]N1CCN(C(C)(C)C)CC1 + phenyl radical, [c]1ccccc1	95.7
C-H	[CH2]C(C)(C)N1CCN(Cc2ccccc2)CC1 + hydrogen atom, [H]	101.3
C-H	CC(C)(C)N1CCN(Cc2c[c]ccc2)CC1 + hydrogen atom, [H]	112.4
C-H	CC(C)(C)N1CCN(Cc2[c]cccc2)CC1 + hydrogen atom, [H]	112.6
C-H	CC(C)(C)N1CCN(Cc2cc[c]cc2)CC1 + hydrogen atom, [H]	112.7

CC(=S)P(C)C:

bond	radicals formed	enthalpy of homolysis (kcal/mol)
C-P	C[C]=S + C[P]C	67.9
C-P	C[P]C(C)=S + methyl radical, [CH3]	70.4
C-C	methyl radical, [CH3] + CP(C)[C]=S	78.5
C-H	[CH2]C(=S)P(C)C + hydrogen atom, [H]	84.7
C-H	[CH2]P(C)C(C)=S + hydrogen atom, [H]	96.8

C#CCC(C)(C)NC(C)=O:

bond	radicals formed	enthalpy of homolysis (kcal/mol)
C-C	C#C[CH2] + C[C](C)NC(C)=O	74.9
C-C	C#CC[C](C)NC(C)=O + methyl radical, [CH3]	86.5
C-C	C#CCC(C)(C)N[C]=O + methyl radical, [CH3]	87.8
C-H	C#C[CH]C(C)(C)NC(C)=O + hydrogen atom, [H]	91.2
C-N	C#CC[C](C)C + CC([NH])=O	95.9
C-N	C#CCC(C)(C)[NH] + acetyl radical, C[C]=O	96.0
C-H	C#CCC(C)(C)NC([CH2])=O + hydrogen atom, [H]	98.5
C-H	C#CCC([CH2])(C)NC(C)=O + hydrogen atom, [H]	103.5
N-H	C#CCC(C)(C)[N]C(C)=O + hydrogen atom, [H]	107.7
C-C	[C]#C + [CH2]C(C)(C)NC(C)=O	127.9
C-H	[C]#CCC(C)(C)NC(C)=O + hydrogen atom, [H]	132.8

CS(=O)CNC(=O)CC(C)(C)C:

bond	radicals formed	enthalpy of homolysis (kcal/mol)
C-S	C[S]=O + [CH2]NC(=O)CC(C)(C)C	49.4
C-S	methyl radical, [CH3] + CC(C)(C)CC(=O)NC[S]=O	56.4
C-C	[CH2]C(=O)NCS(C)=O + tert-butyl radical, C[C](C)C	83.1
C-C	C[C](C)CC(=O)NCS(C)=O + methyl radical, [CH3]	86.9
C-C	CS(=O)CN[C]=O + [CH2]C(C)(C)C	89.6
C-H	CS(=O)[CH]NC(=O)CC(C)(C)C + hydrogen atom, [H]	92.3
C-H	CS(=O)CNC(=O)[CH]C(C)(C)C + hydrogen atom, [H]	96.3
C-N	CS(=O)C[NH] + CC(C)(C)C[C]=O	96.6
C-N	[CH2]S(C)=O + CC(C)(C)CC([NH])=O	97.8
C-H	[CH2]S(=O)CNC(=O)CC(C)(C)C + hydrogen atom, [H]	100.8
C-H	[CH2]C(C)(C)CC(=O)NCS(C)=O + hydrogen atom, [H]	102.2
N-H	CS(=O)C[N]C(=O)CC(C)(C)C + hydrogen atom, [H]	108.5